# Conformers, computed (gas phase, atoms numbered as in the SMILES, hydrogens last, ±0.1 kcal/mol)

## c1ccc(C[C@@H]2N[C@H]3CC[C@@H]3CS2)cc1

| conformer | shape | ΔE (kcal/mol) |
| --- | --- | --- |
| 1 | C3-C4-C5-C6 -100°; C4-C5-C6-N7 -158°; C5 on C6 axial; C9 on C8 equatorial; C10 on C11 equatorial | 0.00 |
| 2 | C3-C4-C5-C6 84°; C4-C5-C6-N7 61°; C5 on C6 axial; C9 on C8 equatorial; C10 on C11 equatorial | 0.05 |
| 3 | C3-C4-C5-C6 91°; C4-C5-C6-N7 -62°; C5 on C6 axial; C9 on C8 equatorial; C10 on C11 equatorial | 0.08 |
| 4 | C3-C4-C5-C6 108°; C4-C5-C6-N7 -55°; C5 on C6 axial; C9 on C8 equatorial; C10 on C11 equatorial | 0.23 |
| 5 | C3-C4-C5-C6 85°; C4-C5-C6-N7 58° | 0.30 |

## CC[C@@H](F)c1ncccc1OC(F)(F)F

| conformer | shape | ΔE (kcal/mol) |
| --- | --- | --- |
| 1 | C1-C2-C3-F4 175°; C2-C3-C5-N6 -39°; C9-C10-O11-C12 81°; C10-O11-C12-F13 177° | 0.00 |
| 2 | C1-C2-C3-F4 60°; C2-C3-C5-N6 105°; C9-C10-O11-C12 69°; C10-O11-C12-F13 168° | 0.09 |
| 3 | C1-C2-C3-F4 176°; C2-C3-C5-N6 -50°; C9-C10-O11-C12 -84°; C10-O11-C12-F13 63° | 0.25 |
| 4 | C1-C2-C3-F4 174°; C2-C3-C5-N6 107°; C9-C10-O11-C12 68°; C10-O11-C12-F13 48° | 0.26 |
| 5 | C1-C2-C3-F4 170°; C2-C3-C5-N6 -16°; C9-C10-O11-C12 -63°; C10-O11-C12-F13 -167° | 0.53 |

## NCCCCCCF

| conformer | shape | ΔE (kcal/mol) |
| --- | --- | --- |
| 1 | H9-N1-C2-C3 -64°; N1-C2-C3-C4 -178°; C2-C3-C4-C5 -179°; C3-C4-C5-C6 -180°; C4-C5-C6-C7 -180° | 0.00 |
| 2 | H9-N1-C2-C3 -71°; N1-C2-C3-C4 64°; C2-C3-C4-C5 177°; C3-C4-C5-C6 -179°; C4-C5-C6-C7 180° | 0.05 |
| 3 | H9-N1-C2-C3 58°; N1-C2-C3-C4 -180°; C2-C3-C4-C5 180°; C3-C4-C5-C6 -176°; C4-C5-C6-C7 -64° | 0.14 |
| 4 | H9-N1-C2-C3 -73°; N1-C2-C3-C4 56°; C2-C3-C4-C5 59°; C3-C4-C5-C6 179°; C4-C5-C6-C7 61° | 0.17 |
| 5 | H9-N1-C2-C3 -179°; N1-C2-C3-C4 56°; C2-C3-C4-C5 56°; C3-C4-C5-C6 59°; C4-C5-C6-C7 175° | 0.48 |

## c1[nH]c(O[C@@H]2CCNCO2)c2c1CNCC2

| conformer | shape | ΔE (kcal/mol) |
| --- | --- | --- |
| 1 | N2-C3-O4-C5 -61°; C3-O4-C5-C6 -165°; O4 on C5 equatorial; hydrogen bond N2-H···O10 2.29 Å | 0.00 |
| 2 | N2-C3-O4-C5 68°; C3-O4-C5-C6 51°; O4 on C5 equatorial | 0.30 |
| 3 | N2-C3-O4-C5 169°; C3-O4-C5-C6 -158°; O4 on C5 equatorial | 1.91 |
| 4 | N2-C3-O4-C5 119°; C3-O4-C5-C6 -65°; O4 on C5 equatorial | 3.40 |
| 5 | N2-C3-O4-C5 131°; C3-O4-C5-C6 -102°; O4 on C5 equatorial | 3.95 |